# Calculated reaction enthalpies from bond strengths (gas phase, 298.15 K, bond dissociation enthalpies in kcal/mol, ±0.6 kcal/mol)

CSc1cccc(NC(=O)CC=O)c1 + O -> O=CCC(=O)NO + CSc1ccccc1: ΔH 47.8 kcal/mol
  broken: N-C in CSc1cccc(NC(=O)CC=O)c1 113.1, O-H in O 118.6
  formed: N-O in O=CCC(=O)NO 72.4, C-H in CSc1ccccc1 111.5

C=COC(Br)C=CC(=O)OC + CCl -> COC(C)=O + C=COC(Br)C=CCl: ΔH 0.1 kcal/mol
  broken: C-C in C=COC(Br)C=CC(=O)OC 106.3, C-Cl in CCl 83.6
  formed: C-C in COC(C)=O 94.5, C-Cl in C=COC(Br)C=CCl 95.3

C#CCC1C=C(O)C1 + [H][H] -> OC1=CCC1 + C#CC: ΔH -7.7 kcal/mol
  broken: C-C in C#CCC1C=C(O)C1 73.1, H-H in [H][H] 104.1
  formed: C-H in OC1=CCC1 93.4, C-H in C#CC 91.5